Calculated reaction energies (isolated molecules, 298.15 K, from a machine-learned potential, ±0.7 kcal/mol)

reaction	heat of reaction (kcal/mol)	ΔG (kcal/mol)
N#CN1CC(c2ccccc2)C(Cl)C1=O + hydrogen chloride, Cl → N#CN1CC(c2ccccc2)CC1=O + chlorine, ClCl	25.5	24.7
N#CN1CC(c2ccccc2Cl)CC1=O + hydrogen chloride, Cl → N#CN1CC(c2ccccc2)CC1=O + chlorine, ClCl	29.4	28.2
acetic acid, CC(=O)O + OC1CN1CF → CC(=O)OC1CN1CF + water, O	-1.9	-0.5
CC(=O)OC1CN1C(F)Cl + hydrogen chloride, Cl → CC(=O)OC1CN1CF + chlorine, ClCl	30.4	29.6
CSc1cnc(CN)c([N+](=O)[O-])c1 + water, O → CSc1ccc(CN)nc1 + nitric acid, O[N+](=O)[O-]	26.9	24.7
NCc1ccc(SCCl)cn1 + hydrogen chloride, Cl → CSc1ccc(CN)nc1 + chlorine, ClCl	27.0	26.2